Enthalpies of isomers, calculated (isolated molecules, 298.15 K):

C7H12O2 (±0.19 kcal/mol):

| isomer | relative enthalpy (kcal/mol) |
| --- | --- |
| C=C(C)[C@@H](O)C[C@H]1CO1 | 0.0 |
| C=C(C)[C@@H](O)C[C@@H]1CO1 | 0.0 |

C6H9F3O (±0.2 kcal/mol):

| isomer | relative enthalpy (kcal/mol) |
| --- | --- |
| OCC/C=C/CC(F)(F)F | 0.0 |
| OCC/C=C\CC(F)(F)F | 1.3 |

C10H20N2OS2 (±0.2 kcal/mol):

| isomer | relative enthalpy (kcal/mol) |
| --- | --- |
| C[C@@]1(S)C[C@@H]2CCCN[C@H]2N[C@H](S)[C@@H]1O | 0.0 |
| C[C@@]1(S)C[C@@H]2CCCN[C@@H]2N[C@H](S)[C@H]1O | 1.8 |
| C[C@@]1(S)C[C@@H]2CCCN[C@H]2N[C@@H](S)[C@@H]1O | 2.1 |
| C[C@@]1(S)C[C@@H]2CCCN[C@@H]2N[C@@H](S)[C@@H]1O | 3.6 |

C7H11NO4 (±0.5 kcal/mol):

| isomer | relative enthalpy (kcal/mol) |
| --- | --- |
| CC(=O)CC(=O)N(C)CC(=O)O | 0.0 |
| CC(=O)OCC(=O)N(C)CC=O | 18.6 |
| COC/C=N\C(=O)CCC(=O)O | 25.1 |

C9H10N2O2Si (±0.6 kcal/mol):

| isomer | relative enthalpy (kcal/mol) |
| --- | --- |
| N#C[C@@H]([SiH3])Cc1ccc([N+](=O)[O-])cc1 | 0.0 |
| O=[N+]([O-])c1ccc(/N=C/C=C/[SiH3])cc1 | 17.1 |

C6H13NO (±0.18 kcal/mol):

| isomer | relative enthalpy (kcal/mol) |
| --- | --- |
| CCN(C)/C=C/OC | 0.0 |
| CCN(C)/C=C\OC | 1.2 |